**Computed conformers (gas phase, atoms numbered as in the SMILES, hydrogens last, from a machine-learned potential, ±0.4 kJ/mol)**

Cc1ccc([C@@H](O)/C=C\O)cc1:

{"conformer": "1", "shape": "C4-C5-C6-O7 107°; C5-C6-O7-H19 -37°; C5-C6-C8-C9 -106°; C8-C9-O10-H22 -6°; hydrogen bond O10-H···O7 1.83 Å", "energy_above_the_lowest_kj_per_mol": 0.00}
{"conformer": "2", "shape": "C4-C5-C6-O7 -87°; C5-C6-O7-H19 33°; C5-C6-C8-C9 -141°; C8-C9-O10-H22 3°; hydrogen bond O10-H···O7 1.85 Å", "energy_above_the_lowest_kj_per_mol": 2.63}
{"conformer": "3", "shape": "C4-C5-C6-O7 -177°; C5-C6-O7-H19 71°; C5-C6-C8-C9 -171°; C8-C9-O10-H22 12°; hydrogen bond O10-H···O7 1.96 Å", "energy_above_the_lowest_kj_per_mol": 5.70}
{"conformer": "4", "shape": "C4-C5-C6-O7 158°; C5-C6-O7-H19 -173°; C5-C6-C8-C9 -90°; C8-C9-O10-H22 -5°; hydrogen bond O10-H···O7 1.92 Å", "energy_above_the_lowest_kj_per_mol": 8.98}
{"conformer": "5", "shape": "C4-C5-C6-O7 -14°; C5-C6-O7-H19 101°; C5-C6-C8-C9 -24°; C8-C9-O10-H22 4°", "energy_above_the_lowest_kj_per_mol": 12.00}

C=C(/C=C/CC#N)C(F)(F)F:

{"conformer": "1", "shape": "C1-C2-C3-C4 180°; C3-C4-C5-C6 0°; C1-C2-C8-F9 0°", "energy_above_the_lowest_kj_per_mol": 0.00}
{"conformer": "2", "shape": "C1-C2-C3-C4 178°; C3-C4-C5-C6 120°; C1-C2-C8-F9 121°", "energy_above_the_lowest_kj_per_mol": 6.08}
{"conformer": "3", "shape": "C1-C2-C3-C4 39°; C3-C4-C5-C6 3°; C1-C2-C8-F9 -120°", "energy_above_the_lowest_kj_per_mol": 9.01}
{"conformer": "4", "shape": "C1-C2-C3-C4 38°; C3-C4-C5-C6 123°; C1-C2-C8-F9 122°", "energy_above_the_lowest_kj_per_mol": 10.61}
{"conformer": "5", "shape": "C1-C2-C3-C4 33°; C3-C4-C5-C6 -126°; C1-C2-C8-F9 0°", "energy_above_the_lowest_kj_per_mol": 11.74}

C=C(/C=C\CC#N)C(F)(F)F:

{"conformer": "1", "shape": "C1-C2-C3-C4 48°; C3-C4-C5-C6 -99°; C1-C2-C8-F9 122°", "energy_above_the_lowest_kj_per_mol": 0.00}
{"conformer": "2", "shape": "C1-C2-C3-C4 -45°; C3-C4-C5-C6 -140°; C1-C2-C8-F9 0°", "energy_above_the_lowest_kj_per_mol": 3.54}
{"conformer": "3", "shape": "C1-C2-C3-C4 178°; C3-C4-C5-C6 -156°; C1-C2-C8-F9 127°", "energy_above_the_lowest_kj_per_mol": 8.35}